**Computed heats of reaction (isolated molecules, 298.15 K, ±0.6 kcal/mol)**

| reaction | heat of reaction (kcal/mol) | ΔG (kcal/mol) |
| --- | --- | --- |
| NC(=O)C(O)C(=O)CO + C = CC(O)C(N)=O + O=CCO | 12.7 | 9.1 |
| NC(=O)C(O)C(=O)CO + NO = NC(=O)C(O)C(CO)=NO + O | -8.1 | -6.4 |
| NC(=O)C(O)C(=O)CO + C#N = N#CC(O)(CO)C(O)C(N)=O | -8.8 | 2.8 |
| NC(=O)C(O)C(=O)CO = NC(=O)C(O)C(=O)C=O + [H][H] | 28.6 | 18.5 |
| NC(O)C(=O)CO + [H][H] = NC(O)C(O)CO | -18.7 | -9.3 |
| NC(O)C(=O)CO + ClCl = NC(O)(Cl)C(=O)CO + Cl | -31.7 | -31.5 |
| NC(O)C(=O)CO + C = CC(=O)C(N)O + CO | 5.4 | 2.3 |
| NC(O)C(=O)CO + NO = NC(O)C(CO)=NO + O | -10.6 | -9.0 |
| NCC(O)C(=O)CO + C#N = N#CC(O)(CO)C(O)CN | -13.3 | -1.2 |
| NCC(O)C(=O)CO + [H][H] = NCC(O)C(O)CO | -16.6 | -7.1 |
| NCC(O)C(=O)CO + O = NCC(O)C(O)(O)CO | -9.5 | 3.1 |
| NCC(O)C(=O)CO + C = CCO + NCC(O)C=O | 10.2 | 7.9 |
| O=C(CO)C(O)C1CC1 + CN = CN=C(CO)C(O)C1CC1 + O | 1.9 | 3.1 |
| O=C(CO)C(O)C1CC1 = O=CC(=O)C(O)C1CC1 + [H][H] | 24.2 | 15.4 |
| O=C(CO)C(O)C1CC1 + ClCl = O=C(CO)C(O)C1CC1Cl + Cl | -28.0 | -27.4 |
| O=C(CO)C(O)C1CC1 + NO = OCC(=NO)C(O)C1CC1 + O | -7.5 | -5.8 |
| O=C(CO)C(O)C1CO1 + ClCl = O=C(CO)C(O)(Cl)C1CO1 + Cl | -30.9 | -30.7 |
| O=C(CO)C(O)C1CO1 + C#N = N#CC(O)(CO)C(O)C1CO1 | -11.6 | -0.4 |
| O=C(CO)C(O)C1CO1 = O=C(C=C1CO1)CO + O | 13.4 | 1.5 |
| O=C(CO)C(O)C1CO1 + CO = COC(O)(CO)C(O)C1CO1 | -9.4 | 3.5 |
| O=C(CO)C(O)CCO = O=CC(=O)C(O)CCO + [H][H] | 24.8 | 15.9 |
| O=C(CO)C(O)CCO + C = CCCO + O=C(CO)CO | 8.3 | 5.4 |
| O=C(CO)C(O)CCO = O=C(CO)C(=O)CCO + [H][H] | 19.7 | 10.5 |
| O=C(CO)C(O)CCO + [H][H] = OCCC(O)C(O)CO | -16.3 | -5.8 |